Electron affinities of radicals, calculated (isolated molecules, 298.15 K, ±3 kJ/mol):

| radical | anion | electron affinity (kJ/mol) |
| --- | --- | --- |
| CC(C)(C)C[C](C=O)Oc1ccccc1 | CC(C)(C)C[C-](C=O)Oc1ccccc1 | 183.8 |
| [O]CCOC(=O)OCOc1ccccc1 | O=C(OCC[O-])OCOc1ccccc1 | 220.4 |
| COCCP([O])(=O)O | COCCP(=O)([O-])O | 404.0 |